## Electron affinities of radicals, computed (isolated molecules, 298.15 K, machine-learned potential, ±0.5 kcal/mol)

radical	anion	electron affinity (kcal/mol)
[NH]c1ccc2cc(-c3ccccc3)oc2c1	[NH-]c1ccc2cc(-c3ccccc3)oc2c1	43.1
CP(C)C1=N[N]C=C1	CP(C)c1cc[n-]n1	68.9
[C]#CNC(NC(C)=O)C(=O)O	[C-]#CNC(NC(C)=O)C(=O)O	65.8
C#C[N]C(NC(C)=O)C(=O)O	C#C[N-]C(NC(C)=O)C(=O)O	65.0
C#CN[C](NC(C)=O)C(=O)O	C#CN[C-](NC(C)=O)C(=O)O	38.6
C#CNC([N]C(C)=O)C(=O)O	C#CNC([N-]C(C)=O)C(=O)O	92.5
[NH]Cc1cccnc1Cl	[NH-]Cc1cccnc1Cl	31.7